Geometry (computed, isolated molecules, Å, at the energy minimum):

32
C14H15FO2
H -1.6011 0.4507 -1.6704
C 2.3193 -2.0358 -0.2851
C -3.7188 -1.4625 0.1110
O 2.5737 -1.8815 -1.4511
H 0.7645 -0.0629 -1.1585
C 1.3941 -1.1858 0.5393
H 0.0986 0.8649 1.6545
C -1.9745 -0.6376 1.5062
C -0.3035 2.2329 0.0766
C 1.0572 0.1389 -0.1241
H 0.3891 3.8939 -0.9803
F -4.8409 -2.1859 -0.0435
C -0.1255 0.8219 0.5811
H 3.1302 0.5636 -0.5470
H 1.8457 -1.0346 1.5220
H 3.3821 -3.5649 -0.1718
C -3.1856 -0.8138 -0.9891
C 1.9594 2.3227 -0.9713
H -1.5071 -0.5694 2.4802
H -3.6757 -0.8949 -1.9479
H 1.9973 2.0787 -2.0372
H -1.2481 2.7116 0.3072
H 2.7277 3.0805 -0.8074
O 2.8381 -3.0505 0.4383
H 0.4928 -1.7827 0.7033
H -3.5867 -1.9082 2.1947
C 2.2580 1.0792 -0.1450
C -3.1372 -1.3895 1.3611
C -2.0255 -0.0691 -0.8215
C 0.6141 2.8925 -0.6332
H 2.4906 1.3703 0.8843
C -1.4023 0.0276 0.4246

Structure: O=C(O)C[C@@H]1CCC=C[C@H]1c1ccc(F)cc1

23
C9H13Cl
H 2.2780 0.7035 1.0836
H 2.8778 1.5531 -1.7892
C -3.8383 -0.7610 0.1531
C 2.3357 0.4862 0.0139
H -1.5315 -0.5775 -1.2032
H 0.8714 -0.1469 -1.5093
H 3.8064 2.0325 -0.3689
H 3.3886 -0.9093 -1.2616
H -3.9474 -1.0050 -0.8965
H -0.0309 0.2837 1.3808
Cl -6.4738 -1.2494 0.3838
C -0.1213 0.0393 0.3265
H -2.4341 -0.1475 1.6906
C 3.3216 -0.6613 -0.2009
C -4.9089 -0.8104 0.9527
C -2.5274 -0.3908 0.6373
H -4.8750 -0.5818 2.0070
H 2.1335 2.5743 -0.5578
C -1.4356 -0.3338 -0.1498
H 3.0098 -1.5557 0.3362
H 4.3180 -0.3813 0.1411
C 0.9679 0.0988 -0.4535
C 2.8153 1.7402 -0.7158

Structure: CC(C)/C=C/C=C/C=C/Cl

23
C9H13Cl
C 0.2244 -2.6771 -2.0454
H 0.5082 -0.6022 1.1611
H -0.1917 0.0989 -1.7327
H -2.6124 4.0288 3.6707
H 0.8189 -3.5454 -2.3293
C 0.0584 -0.0507 0.3411
C -2.0119 3.1523 3.4917
H 2.8629 -2.0740 -2.4811
H -0.5145 0.9710 2.7737
Cl -1.4312 2.4122 4.9384
H 1.8911 -0.7422 -3.1067
H -1.1801 1.6625 -0.1366
C 2.2573 -1.2146 -2.1935
H -2.1732 3.2404 1.4397
C 0.2637 -0.4621 -0.9188
C -0.7377 1.1071 0.6848
H 1.4808 -2.1058 -0.4033
H -0.6033 -3.0133 -1.4227
H -0.1922 -2.2438 -2.9565
H 2.8951 -0.4996 -1.6763
C -0.9515 1.5218 1.9496
C -1.7463 2.6842 2.2662
C 1.0854 -1.6484 -1.3140

Structure: CC(C)/C=C/C=C/C=C\Cl